Enthalpies of homolysis, calculated (gas phase, 298.15 K, machine-learned potential, ±2 kJ/mol):

CSCOC(=O)CS:

| bond | radicals formed | enthalpy of homolysis (kJ/mol) |
| --- | --- | --- |
| C-S | [CH2]C(=O)OCSC + [SH] | 286.7 |
| C-S | C[S] + [CH2]OC(=O)CS | 299.7 |
| C-S | [CH3] + O=C(CS)OC[S] | 305.7 |
| C-O | [CH2]SC + [O]C(=O)CS | 336.6 |
| C-H | CSCOC(=O)[CH]S + [H] | 348.8 |
| C-C | CSCO[C]=O + [CH2]S | 353.9 |
| S-H | CSCOC(=O)C[S] + [H] | 363.0 |
| C-H | CS[CH]OC(=O)CS + [H] | 394.8 |
| C-H | [CH2]SCOC(=O)CS + [H] | 397.9 |
| C-O | CSC[O] + O=[C]CS | 400.2 |

CSc1ccc(CN)o1:

| bond | radicals formed | enthalpy of homolysis (kJ/mol) |
| --- | --- | --- |
| C-S | [CH3] + NCc1ccc([S])o1 | 247.3 |
| C-N | [CH2]c1ccc(SC)o1 + [NH2] | 291.3 |
| C-H | CSc1ccc([CH]N)o1 + [H] | 336.1 |
| C-S | C[S] + NCc1cc[c]o1 | 392.5 |
| C-H | [CH2]Sc1ccc(CN)o1 + [H] | 401.4 |
| N-H | CSc1ccc(C[NH])o1 + [H] | 426.1 |
| C-C | CSc1cc[c]o1 + [CH2]N | 436.3 |
| C-H | CSc1c[c]c(CN)o1 + [H] | 500.2 |
| C-H | CSc1[c]cc(CN)o1 + [H] | 501.9 |

CC(=O)CC(=O)NCS:

| bond | radicals formed | enthalpy of homolysis (kJ/mol) |
| --- | --- | --- |
| C-S | [CH2]NC(=O)CC(C)=O + [SH] | 287.4 |
| C-C | C[C]=O + [CH2]C(=O)NCS | 338.5 |
| C-C | [CH2]C(C)=O + O=[C]NCS | 352.8 |
| C-C | [CH3] + O=[C]CC(=O)NCS | 361.9 |
| S-H | CC(=O)CC(=O)NC[S] + [H] | 370.0 |
| C-H | CC(=O)[CH]C(=O)NCS + [H] | 380.9 |
| C-H | CC(=O)CC(=O)N[CH]S + [H] | 385.2 |
| C-N | CC(=O)CC([NH])=O + [CH2]S | 388.2 |
| C-H | [CH2]C(=O)CC(=O)NCS + [H] | 402.6 |
| C-N | CC(=O)C[C]=O + [NH]CS | 415.2 |
| N-H | CC(=O)CC(=O)[N]CS + [H] | 463.4 |

C=CC(C)CCOC:

| bond | radicals formed | enthalpy of homolysis (kJ/mol) |
| --- | --- | --- |
| C-C | C=C[CH]C + [CH2]COC | 313.1 |
| C-C | C=C[CH]CCOC + [CH3] | 316.5 |
| C-O | C=CC(C)CC[O] + [CH3] | 350.5 |
| C-H | C=C[C](C)CCOC + [H] | 352.0 |
| C-O | [CH2]CC(C)C=C + C[O] | 360.6 |
| C-C | [CH2]C(C)C=C + [CH2]OC | 366.0 |
| C-H | C=CC(C)C[CH]OC + [H] | 398.5 |
| C-H | [CH2]OCCC(C)C=C + [H] | 405.1 |
| C-C | [CH]=C + C[CH]CCOC | 416.9 |
| C-H | C=CC(C)[CH]COC + [H] | 420.2 |
| C-H | [CH2]C(C=C)CCOC + [H] | 426.2 |
| C-H | C=[C]C(C)CCOC + [H] | 450.6 |
| C-H | [CH]=CC(C)CCOC + [H] | 465.4 |

COC(C)=NCN(C)C:

| bond | radicals formed | enthalpy of homolysis (kJ/mol) |
| --- | --- | --- |
| C-N | [CH2]N=C(C)OC + C[N]C | 297.0 |
| C-O | [CH3] + CC([O])=NCN(C)C | 299.4 |
| C-N | COC(C)=[N] + [CH2]N(C)C | 310.3 |
| C-N | C[N]CN=C(C)OC + [CH3] | 335.1 |
| C-H | COC(C)=N[CH]N(C)C + [H] | 343.0 |
| C-H | [CH2]N(C)CN=C(C)OC + [H] | 390.5 |
| C-C | CO[C]=NCN(C)C + [CH3] | 395.6 |
| C-H | [CH2]C(=NCN(C)C)OC + [H] | 399.6 |
| C-O | C[O] + C[C]=NCN(C)C | 401.3 |
| C-H | [CH2]OC(C)=NCN(C)C + [H] | 414.0 |

CC(CCS)P(=O)(O)O:

| bond | radicals formed | enthalpy of homolysis (kJ/mol) |
| --- | --- | --- |
| C-S | [CH2]CC(C)P(=O)(O)O + [SH] | 313.3 |
| C-C | [CH2]C(C)P(=O)(O)O + [CH2]S | 346.8 |
| C-C | [CH3] + O=P(O)(O)[CH]CCS | 358.6 |
| C-C | C[CH]P(=O)(O)O + [CH2]CS | 361.5 |
| S-H | CC(CC[S])P(=O)(O)O + [H] | 365.2 |
| C-P | C[CH]CCS + O=[P](O)O | 376.8 |
| C-H | C[C](CCS)P(=O)(O)O + [H] | 394.1 |
| C-H | CC(C[CH]S)P(=O)(O)O + [H] | 394.4 |
| C-H | CC([CH]CS)P(=O)(O)O + [H] | 395.9 |
| C-H | [CH2]C(CCS)P(=O)(O)O + [H] | 421.8 |
| O-H | CC(CCS)P([O])(=O)O + [H] | 481.7 |
| O-P | CC(CCS)[P](=O)O + [OH] | 506.5 |

CCC=CCOC:

| bond | radicals formed | enthalpy of homolysis (kJ/mol) |
| --- | --- | --- |
| C-O | [CH2]C=CCC + C[O] | 294.8 |
| C-C | [CH3] + [CH2]C=CCOC | 314.5 |
| C-H | CCC=C[CH]OC + [H] | 343.6 |
| C-O | CCC=CC[O] + [CH3] | 350.4 |
| C-H | C[CH]C=CCOC + [H] | 355.5 |
| C-H | [CH2]OCC=CCC + [H] | 401.8 |
| C-C | [CH]=CCC + [CH2]OC | 408.3 |
| C-C | [CH2]C + [CH]=CCOC | 420.8 |
| C-H | [CH2]CC=CCOC + [H] | 425.3 |
| C-H | CC[C]=CCOC + [H] | 452.6 |
| C-H | CCC=[C]COC + [H] | 458.6 |

COC1CCC(C=O)C1:

| bond | radicals formed | enthalpy of homolysis (kJ/mol) |
| --- | --- | --- |
| C-C | COC1C[CH]CC1 + [CH]=O | 343.8 |
| C-O | [CH3] + [O]C1CCC(C=O)C1 | 350.9 |
| C-O | C[O] + O=CC1C[CH]CC1 | 358.5 |
| C-H | COC1CC[C](C=O)C1 + [H] | 362.9 |
| C-H | COC1CCC([C]=O)C1 + [H] | 375.4 |
| C-H | [CH2]OC1CCC(C=O)C1 + [H] | 401.3 |
| C-H | CO[C]1CCC(C=O)C1 + [H] | 401.6 |
| C-H | COC1C[CH]C(C=O)C1 + [H] | 409.9 |
| C-H | COC1[CH]C(C=O)CC1 + [H] | 415.1 |
| C-H | COC1[CH]CC(C=O)C1 + [H] | 416.4 |